# Computed enthalpies of homolysis (isolated molecules, 298.15 K, ±0.5 kcal/mol)

## OCc1ccncc1C(F)(F)F

bond,radicals formed,enthalpy of homolysis (kcal/mol)
C-O,[OH] + [CH2]c1ccncc1C(F)(F)F,82.1
C-C,[CH2]O + FC(F)(F)c1[c]ccnc1,99.6
C-C,OCc1[c]cncc1 + F[C](F)F,109.1
C-F,OCc1ccncc1[C](F)F + [F],119.8
O-H,[O]Cc1ccncc1C(F)(F)F + [H],105.2
C-H,O[CH]c1ccncc1C(F)(F)F + [H],82.1
C-H,OCc1[c]cncc1C(F)(F)F + [H],114.5
C-H,OCc1c[c]ncc1C(F)(F)F + [H],107.8
C-H,OCc1ccn[c]c1C(F)(F)F + [H],108.2

## OCc1ccncc1C1CC1

bond,radicals formed,enthalpy of homolysis (kcal/mol)
C-O,[OH] + [CH2]c1ccncc1C1CC1,81.7
C-C,[CH2]O + [c]1ccncc1C1CC1,97.4
C-C,OCc1[c]cncc1 + [CH]1CC1,112.5
O-H,[O]Cc1ccncc1C1CC1 + [H],104.8
C-H,O[CH]c1ccncc1C1CC1 + [H],82.5
C-H,OCc1[c]cncc1C1CC1 + [H],113.1
C-H,OCc1c[c]ncc1C1CC1 + [H],107.4
C-H,OCc1ccn[c]c1C1CC1 + [H],106.6
C-H,OCc1ccncc1[C]1CC1 + [H],97.0
C-H,OCc1ccncc1C1[CH]C1 + [H],108.9